**Vibrations, computed (gas phase, harmonic)**

OB(O)[C@@H](c1ccccc1)C(F)(F)F, C8H8BF3O2:

Frequencies (harmonic, cm-1): 28, 55, 67, 78, 116, 154, 233, 290, 303, 310, 341, 410, 480, 502, 522, 548, 573, 589, 626, 631, 681, 704, 712, 770, 820, 856, 887, 899, 939, 988, 1008, 1020, 1033, 1048, 1053, 1102, 1121, 1171, 1178, 1206, 1209, 1254, 1274, 1318, 1354, 1380, 1384, 1459, 1490, 1534, 1633, 1653, 3080, 3178, 3182, 3191, 3200, 3210, 3855, 3871
Zero-point energy: 417 kJ/mol
Entropy at 298.15 K (vibrations below 60 cm^-1 counted as 60): 467.7 J/(mol K)
Rotational constants (GHz): 0.983, 0.533, 0.446

CC(=O)O[C@@H]1C(=O)OC[C@@H]1CN, C7H11NO4:

Frequencies (harmonic, cm-1): 41, 54, 72, 90, 110, 152, 173, 220, 242, 268, 302, 340, 439, 509, 549, 601, 629, 672, 711, 765, 820, 860, 902, 928, 951, 1009, 1021, 1034, 1074, 1084, 1104, 1110, 1152, 1192, 1215, 1251, 1261, 1284, 1316, 1353, 1370, 1390, 1407, 1418, 1440, 1480, 1487, 1513, 1534, 1663, 1802, 1865, 3017, 3064, 3067, 3068, 3071, 3101, 3142, 3159, 3185, 3510, 3597
Zero-point energy: 492 kJ/mol
Entropy at 298.15 K (vibrations below 60 cm^-1 counted as 60): 462.6 J/(mol K)
Rotational constants (GHz): 1.197, 0.764, 0.557

CC(=O)O[C@@H]1C(=O)OC[C@H]1CN, C7H11NO4:

Frequencies (harmonic, cm-1): 48, 62, 85, 89, 144, 157, 188, 240, 252, 281, 320, 365, 406, 543, 552, 607, 609, 642, 679, 716, 867, 897, 905, 931, 972, 998, 1022, 1061, 1074, 1081, 1118, 1133, 1164, 1205, 1211, 1246, 1278, 1291, 1327, 1354, 1375, 1391, 1415, 1419, 1437, 1480, 1487, 1507, 1533, 1667, 1794, 1866, 3011, 3051, 3069, 3069, 3080, 3082, 3144, 3146, 3186, 3510, 3599
Zero-point energy: 493 kJ/mol
Entropy at 298.15 K (vibrations below 60 cm^-1 counted as 60): 456.0 J/(mol K)
Rotational constants (GHz): 1.196, 0.836, 0.551

N#CC[C@@H](Br)C[SiH3], C4H8BrNSi:

Frequencies (harmonic, cm-1): 64, 82, 117, 145, 154, 237, 306, 351, 373, 477, 534, 612, 668, 765, 854, 894, 940, 944, 959, 972, 1039, 1098, 1144, 1206, 1250, 1285, 1337, 1379, 1450, 1475, 2249, 2259, 2276, 2296, 3023, 3071, 3076, 3108, 3128
Zero-point energy: 285 kJ/mol
Entropy at 298.15 K (vibrations below 60 cm^-1 counted as 60): 406.9 J/(mol K)
Rotational constants (GHz): 1.521, 0.977, 0.615

C[C@@]12CSC[C@@H](F)[C@H]1[C@@H](OC/N=N/[C@]1(N)CCSC1)[C@@H]2S(N)(=O)=O, C13H23FN4O3S3:

Frequencies (harmonic, cm-1): 16, 36, 51, 68, 69, 75, 79, 84, 107, 122, 145, 158, 170, 198, 205, 207, 234, 245, 276, 276, 284, 312, 314, 335, 339, 350, 360, 368, 375, 385, 417, 430, 458, 475, 482, 527, 537, 565, 586, 613, 635, 643, 696, 708, 710, 747, 767, 774, 805, 820, 828, 862, 864, 895, 901, 912, 918, 943, 962, 970, 975, 983, 995, 1003, 1023, 1038, 1044, 1065, 1073, 1087, 1102, 1116, 1120, 1134, 1138, 1140, 1158, 1175, 1187, 1200, 1206, 1234, 1245, 1262, 1263, 1274, 1284, 1294, 1300, 1323, 1336, 1339, 1347, 1360, 1374, 1388, 1391, 1396, 1414, 1421, 1444, 1467, 1479, 1481, 1488, 1491, 1500, 1503, 1515, 1592, 1615, 1678, 3021, 3031, 3036, 3041, 3044, 3047, 3054, 3058, 3080, 3081, 3105, 3114, 3115, 3118, 3122, 3130, 3140, 3142, 3165, 3495, 3532, 3578, 3646
Zero-point energy: 999 kJ/mol
Entropy at 298.15 K (vibrations below 60 cm^-1 counted as 60): 690.6 J/(mol K)
Rotational constants (GHz): 0.445, 0.099, 0.089

COC(=O)n1cnc(NC(=O)[C@@]2(NC(C)=O)C[C@@H](C#N)C[C@@H]2Cl)n1, C13H15ClN6O4:

Frequencies (harmonic, cm-1): 13, 22, 35, 52, 58, 68, 79, 83, 93, 107, 115, 136, 142, 147, 165, 181, 197, 213, 226, 260, 291, 320, 332, 342, 361, 387, 407, 428, 438, 462, 516, 544, 559, 578, 612, 621, 622, 652, 714, 739, 743, 759, 781, 793, 812, 839, 849, 874, 903, 916, 963, 988, 993, 1003, 1017, 1023, 1039, 1045, 1062, 1085, 1097, 1150, 1181, 1188, 1189, 1212, 1231, 1243, 1263, 1265, 1287, 1295, 1315, 1322, 1326, 1327, 1360, 1379, 1383, 1409, 1443, 1475, 1476, 1490, 1495, 1497, 1499, 1506, 1509, 1535, 1548, 1629, 1727, 1775, 1818, 2296, 3058, 3065, 3074, 3078, 3089, 3136, 3143, 3153, 3160, 3167, 3175, 3195, 3285, 3386, 3641
Zero-point energy: 776 kJ/mol
Entropy at 298.15 K (vibrations below 60 cm^-1 counted as 60): 682.1 J/(mol K)
Rotational constants (GHz): 0.371, 0.118, 0.097